Tautomeric equilibria, computed (gas phase, 298.15 K, machine-learned potential, ±0.02 eV):

| tautomer A | tautomer B | ΔH (A to B) (eV) | ΔG (A to B) (eV) |
| --- | --- | --- | --- |
| CC(O)=NC1CC(C)CO1 | CC(=O)NC1CC(C)CO1 | -0.386 | -0.432 |
| C=C(O)NC1CC(C)CO1 | CC(=O)NC1CC(C)CO1 | -1.031 | -1.085 |
| C#CCNC(O)C(=N)OC(C)=O | C#CCNC(=O)C(N)OC(C)=O | -0.960 | -0.969 |
| C#CCN=C(O)C(N)OC(C)=O | C#CCNC(=O)C(N)OC(C)=O | -0.614 | -0.648 |
| C#CCNC(=O)C(N)OC(=C)O | C#CCNC(=O)C(N)OC(C)=O | -1.064 | -1.120 |
| C#CCNC(O)C(=N)OC(=C)O | C#CCNC(=O)C(N)OC(C)=O | -1.922 | -1.976 |
| CC(=O)CNC(=O)C1=CC=CC(=O)C1 | CC(=O)CNC(=O)c1cccc(O)c1 | -0.784 | -0.754 |
| CC(=O)C=NC(O)=C1C=C(O)C=CC1 | CC(=O)CNC(=O)c1cccc(O)c1 | -2.046 | -2.041 |
| C=C(O)CN=C(O)c1cccc(O)c1 | CC(=O)CNC(=O)c1cccc(O)c1 | -1.141 | -1.205 |
| CC(=O)C=NC(=O)C1CC=CC(=O)C1 | CC(=O)CNC(=O)c1cccc(O)c1 | -1.405 | -1.391 |